Reaction energies, computed (isolated molecules, 298.15 K, ±2 kJ/mol)

reaction	type	reaction enthalpy (kJ/mol)
CC(=NO)N1CCCO1 + [H][H] → CC(NO)N1CCCO1	hydrogenation of the C=N bond	-47
CC(=NO)N1CCCO1 + ClCl → CC(=NO)N1CCC(Cl)O1 + Cl	chlorination of a saturated carbon	-135
O=C(O)C1CNC1=O + CO → COC(=O)C1CNC1=O + O	esterification with methanol	-23
O=C(O)C1CNC1=O + C → CC1CNC1=O + O=CO	exchange of groups with methane	29
NCCOCS + ClCl → NC(Cl)COCS + Cl	chlorination of a saturated carbon	-141
NCCOCS + C → CCN + COCS	exchange of groups with methane	27
NC(=O)CSCBr + Cl → NC(=O)CSCCl + Br	exchange of bromine for chlorine	10
NC(=O)CSCBr + C → CC(N)=O + CSCBr	exchange of groups with methane	10